Proton affinities of CSC1CC(C(C)=O)OC1=O, calculated (gas phase, 298.15 K, from a machine-learned potential, ±2 kJ/mol)

| ion formed | atom | proton affinity (kJ/mol) |
| --- | --- | --- |
| CSC1CC(C(C)=O)OC1=[OH+] | O | 840.8 |
| C[SH+]C1CC(C(C)=O)OC1=O | S | 837.6 |
| CSC1CC(C(C)=[OH+])OC1=O | O | 833.2 |
| CSC1CC(C(C)=O)[OH+]C1=O | O | 793.9 |